**Bond dissociation enthalpies, calculated (isolated molecules, 298.15 K, some bonds left out, machine-learned potential, ±2 kJ/mol)**

**COB(O)c1c(C#N)n[nH]c1N**

{"bond": "B-O", "radicals_formed": "C[O] + N#Cc1n[nH]c(N)c1[B]O", "bond_dissociation_enthalpy_kj_per_mol": 587.8}
{"bond": "C-C", "radicals_formed": "COB(O)c1[c]n[nH]c1N + [C]#N", "bond_dissociation_enthalpy_kj_per_mol": 577.5}
{"bond": "C-B", "radicals_formed": "CO[B]O + N#Cc1[c]c(N)[nH]n1", "bond_dissociation_enthalpy_kj_per_mol": 577.0}
{"bond": "O-H", "radicals_formed": "COB([O])c1c(C#N)n[nH]c1N + [H]", "bond_dissociation_enthalpy_kj_per_mol": 500.1}
{"bond": "C-N", "radicals_formed": "COB(O)c1[c][nH]nc1C#N + [NH2]", "bond_dissociation_enthalpy_kj_per_mol": 480.6}
{"bond": "C-H", "radicals_formed": "[CH2]OB(O)c1c(C#N)n[nH]c1N + [H]", "bond_dissociation_enthalpy_kj_per_mol": 410.1}
{"bond": "N-H", "radicals_formed": "COB(O)c1c(C#N)n[nH]c1[NH] + [H]", "bond_dissociation_enthalpy_kj_per_mol": 400.3}
{"bond": "C-O", "radicals_formed": "[CH3] + N#Cc1n[nH]c(N)c1B([O])O", "bond_dissociation_enthalpy_kj_per_mol": 395.4}
{"bond": "N-H", "radicals_formed": "COB(O)C1=C(N)[N]N=C1C#N + [H]", "bond_dissociation_enthalpy_kj_per_mol": 379.6}

**NC1CC(=O)N(O)C1**

{"bond": "N-H", "radicals_formed": "[NH]C1CC(=O)N(O)C1 + [H]", "bond_dissociation_enthalpy_kj_per_mol": 422.3}
{"bond": "C-H", "radicals_formed": "NC1[CH]C(=O)N(O)C1 + [H]", "bond_dissociation_enthalpy_kj_per_mol": 397.1}
{"bond": "C-H", "radicals_formed": "NC1[CH]N(O)C(=O)C1 + [H]", "bond_dissociation_enthalpy_kj_per_mol": 389.7}
{"bond": "C-H", "radicals_formed": "N[C]1CC(=O)N(O)C1 + [H]", "bond_dissociation_enthalpy_kj_per_mol": 384.0}
{"bond": "C-N", "radicals_formed": "[NH2] + O=C1C[CH]CN1O", "bond_dissociation_enthalpy_kj_per_mol": 357.3}
{"bond": "O-H", "radicals_formed": "NC1CC(=O)N([O])C1 + [H]", "bond_dissociation_enthalpy_kj_per_mol": 335.0}
{"bond": "N-O", "radicals_formed": "NC1C[N]C(=O)C1 + [OH]", "bond_dissociation_enthalpy_kj_per_mol": 290.0}

**COc1ccc(C=NC[N+](=O)[O-])cc1**

{"bond": "C-H", "radicals_formed": "COc1c[c]c(C=NC[N+](=O)[O-])cc1 + [H]", "bond_dissociation_enthalpy_kj_per_mol": 472.8}
{"bond": "C-H", "radicals_formed": "COc1[c]cc(C=NC[N+](=O)[O-])cc1 + [H]", "bond_dissociation_enthalpy_kj_per_mol": 471.9}
{"bond": "C-C", "radicals_formed": "COc1cc[c]cc1 + [CH]=NC[N+](=O)[O-]", "bond_dissociation_enthalpy_kj_per_mol": 461.8}
{"bond": "C-O", "radicals_formed": "C[O] + O=[N+]([O-])CN=Cc1cc[c]cc1", "bond_dissociation_enthalpy_kj_per_mol": 431.4}
{"bond": "C-H", "radicals_formed": "COc1ccc([C]=NC[N+](=O)[O-])cc1 + [H]", "bond_dissociation_enthalpy_kj_per_mol": 414.7}
{"bond": "C-H", "radicals_formed": "[CH2]Oc1ccc(C=NC[N+](=O)[O-])cc1 + [H]", "bond_dissociation_enthalpy_kj_per_mol": 410.5}
{"bond": "C-H", "radicals_formed": "COc1ccc(C=N[CH][N+](=O)[O-])cc1 + [H]", "bond_dissociation_enthalpy_kj_per_mol": 343.1}
{"bond": "C-N", "radicals_formed": "COc1ccc(C=[N])cc1 + [CH2][N+](=O)[O-]", "bond_dissociation_enthalpy_kj_per_mol": 317.3}
{"bond": "C-O", "radicals_formed": "[CH3] + [O]c1ccc(C=NC[N+](=O)[O-])cc1", "bond_dissociation_enthalpy_kj_per_mol": 274.6}
{"bond": "C-N", "radicals_formed": "[CH2]N=Cc1ccc(OC)cc1 + O=[N+][O-]", "bond_dissociation_enthalpy_kj_per_mol": 183.1}

**NCC1CCC(CCl)CC1**

{"bond": "C-H", "radicals_formed": "NCC1C[CH]C(CCl)CC1 + [H]", "bond_dissociation_enthalpy_kj_per_mol": 418.0}
{"bond": "C-H", "radicals_formed": "NCC1[CH]CC(CCl)CC1 + [H]", "bond_dissociation_enthalpy_kj_per_mol": 414.9}
{"bond": "N-H", "radicals_formed": "[NH]CC1CCC(CCl)CC1 + [H]", "bond_dissociation_enthalpy_kj_per_mol": 414.1}
{"bond": "C-H", "radicals_formed": "NCC1CCC([CH]Cl)CC1 + [H]", "bond_dissociation_enthalpy_kj_per_mol": 408.9}
{"bond": "C-H", "radicals_formed": "NC[C]1CCC(CCl)CC1 + [H]", "bond_dissociation_enthalpy_kj_per_mol": 407.6}
{"bond": "C-H", "radicals_formed": "NCC1CC[C](CCl)CC1 + [H]", "bond_dissociation_enthalpy_kj_per_mol": 399.7}
{"bond": "C-H", "radicals_formed": "N[CH]C1CCC(CCl)CC1 + [H]", "bond_dissociation_enthalpy_kj_per_mol": 385.3}
{"bond": "C-C", "radicals_formed": "NCC1CC[CH]CC1 + [CH2]Cl", "bond_dissociation_enthalpy_kj_per_mol": 370.6}
{"bond": "C-N", "radicals_formed": "[NH2] + [CH2]C1CCC(CCl)CC1", "bond_dissociation_enthalpy_kj_per_mol": 358.6}
{"bond": "C-Cl", "radicals_formed": "[CH2]C1CCC(CN)CC1 + [Cl]", "bond_dissociation_enthalpy_kj_per_mol": 358.4}
{"bond": "C-C", "radicals_formed": "[CH2]N + ClCC1CC[CH]CC1", "bond_dissociation_enthalpy_kj_per_mol": 341.0}